# Geometry (calculated, isolated molecules, Å, at the energy minimum)

## C=C[C@H]1N[C@H]2CC[C@H]([Si](C)(C)C)N[C@H]2[C@H]1CO, C13H26N2OSi

43
C13H26N2OSi
C -1.70 0.00 1.75
H 2.81 -2.66 -0.47
H 0.38 2.06 5.23
Si 0.50 -2.27 -1.30
N 0.76 2.09 0.84
N -0.93 0.05 -0.91
H -0.38 3.44 4.26
H -1.19 0.07 -1.89
O -2.76 -0.66 1.09
H -0.26 -3.49 -3.31
H 0.58 0.73 3.20
H -0.22 3.33 -0.58
H 1.66 0.07 -2.55
H 0.70 -0.40 0.26
C 2.29 -2.81 -1.42
H -1.39 -2.91 0.18
H 0.40 2.04 -2.54
H -0.65 3.24 1.93
H -0.47 -4.33 -0.32
C 0.99 1.90 -1.63
H -1.39 -2.20 -2.91
H -1.96 1.84 -0.90
C -0.31 2.20 1.83
H 2.83 -2.25 -2.19
C -1.13 1.39 -0.35
H 1.84 2.57 -1.72
H 1.49 2.77 1.01
H -2.40 1.94 1.32
C -1.47 1.39 1.17
C -0.38 -3.29 -0.01
H 2.42 0.39 -1.01
H 2.35 -3.87 -1.67
H 0.16 -3.27 0.94
H 0.13 -1.82 -3.72
C 0.45 -0.45 -0.80
C 0.04 2.44 4.28
C 1.47 0.44 -1.54
H -0.78 -0.60 1.71
C 0.14 1.72 3.17
C -0.33 -2.46 -2.96
H -1.98 0.09 2.80
C 0.12 2.29 -0.46
H -2.43 -0.74 0.18

Rotational constants (GHz): 0.638, 0.292, 0.259

## C=C[C@H]1N[C@H]2CC[C@H]([Si](C)(C)C)N[C@H]2[C@@H]1CO, C13H26N2OSi

43
C13H26N2OSi
H -2.45 3.50 3.73
N -0.05 0.62 3.11
H -4.01 2.55 3.50
H 1.67 1.33 1.26
C 2.42 -2.62 -2.11
C 0.81 0.73 0.95
N 1.17 0.07 -0.30
H 2.23 -3.51 -1.51
H 1.07 -2.47 0.51
H -0.42 2.68 2.87
H -0.59 -2.80 0.00
C -0.48 -2.76 -3.11
H -1.42 -0.96 1.43
C -2.95 2.62 3.35
C 0.51 -0.26 2.08
H 3.15 -2.01 -1.59
H -0.69 -3.60 -2.46
C 1.18 -0.23 -3.56
H -1.24 1.16 0.42
H -0.53 -2.11 2.41
H 0.30 0.41 -3.67
H 0.65 3.49 0.89
H -1.08 3.63 0.49
H -0.78 -0.54 -0.94
C -0.43 -1.37 1.61
H 1.27 0.79 -1.00
C 0.09 -2.01 0.33
H 2.00 0.40 -3.21
C -0.19 3.01 0.37
H 1.45 -0.59 -4.56
C -0.79 1.73 2.47
H -1.40 -2.21 -3.28
O 0.12 2.83 -1.01
H -0.16 -3.17 -4.08
H 0.27 3.70 -1.40
C 0.23 -0.95 -0.76
H 1.44 -0.71 2.44
H 2.86 -2.94 -3.06
H -0.63 0.12 3.77
C -0.42 1.64 0.97
C -2.26 1.68 2.71
H -2.78 0.80 2.33
Si 0.85 -1.65 -2.40

Rotational constants (GHz): 0.734, 0.248, 0.219